**Bond dissociation enthalpy by substituent, computed (gas phase, 298.15 K, ±2 kJ/mol)**

{"substituent": "4-fluorophenyl", "molecule": "NC(C(=O)NCC(F)(F)F)c1ccc(F)cc1", "product": "[NH2] + O=C([CH]c1ccc(F)cc1)NCC(F)(F)F", "bond_dissociation_enthalpy_kj_per_mol": 306}
{"substituent": "mercapto", "molecule": "NC(S)C(=O)NCC(F)(F)F", "product": "[NH2] + O=C([CH]S)NCC(F)(F)F", "bond_dissociation_enthalpy_kj_per_mol": 310}
{"substituent": "vinyl", "molecule": "C=CC(N)C(=O)NCC(F)(F)F", "product": "C=C[CH]C(=O)NCC(F)(F)F + [NH2]", "bond_dissociation_enthalpy_kj_per_mol": 310}
{"substituent": "phenyl", "molecule": "NC(C(=O)NCC(F)(F)F)c1ccccc1", "product": "[NH2] + O=C([CH]c1ccccc1)NCC(F)(F)F", "bond_dissociation_enthalpy_kj_per_mol": 318}
{"substituent": "acetamido", "molecule": "CC(=O)NC(N)C(=O)NCC(F)(F)F", "product": "CC(=O)N[CH]C(=O)NCC(F)(F)F + [NH2]", "bond_dissociation_enthalpy_kj_per_mol": 325}
{"substituent": "formyl", "molecule": "NC(C=O)C(=O)NCC(F)(F)F", "product": "[NH2] + O=C[CH]C(=O)NCC(F)(F)F", "bond_dissociation_enthalpy_kj_per_mol": 335}
{"substituent": "hydroxy", "molecule": "NC(O)C(=O)NCC(F)(F)F", "product": "[NH2] + O=C([CH]O)NCC(F)(F)F", "bond_dissociation_enthalpy_kj_per_mol": 335}
{"substituent": "cyclopropyl", "molecule": "NC(C(=O)NCC(F)(F)F)C1CC1", "product": "[NH2] + O=C([CH]C1CC1)NCC(F)(F)F", "bond_dissociation_enthalpy_kj_per_mol": 336}
{"substituent": "methoxy", "molecule": "COC(N)C(=O)NCC(F)(F)F", "product": "CO[CH]C(=O)NCC(F)(F)F + [NH2]", "bond_dissociation_enthalpy_kj_per_mol": 337}
{"substituent": "methyl", "molecule": "CC(N)C(=O)NCC(F)(F)F", "product": "C[CH]C(=O)NCC(F)(F)F + [NH2]", "bond_dissociation_enthalpy_kj_per_mol": 346}
{"substituent": "carboxy", "molecule": "NC(C(=O)O)C(=O)NCC(F)(F)F", "product": "[NH2] + O=C(O)[CH]C(=O)NCC(F)(F)F", "bond_dissociation_enthalpy_kj_per_mol": 347}
{"substituent": "ethyl", "molecule": "CCC(N)C(=O)NCC(F)(F)F", "product": "CC[CH]C(=O)NCC(F)(F)F + [NH2]", "bond_dissociation_enthalpy_kj_per_mol": 348}
{"substituent": "isopropyl", "molecule": "CC(C)C(N)C(=O)NCC(F)(F)F", "product": "CC(C)[CH]C(=O)NCC(F)(F)F + [NH2]", "bond_dissociation_enthalpy_kj_per_mol": 349}
{"substituent": "carbamoyl", "molecule": "NC(=O)C(N)C(=O)NCC(F)(F)F", "product": "NC(=O)[CH]C(=O)NCC(F)(F)F + [NH2]", "bond_dissociation_enthalpy_kj_per_mol": 353}
{"substituent": "H", "molecule": "NCC(=O)NCC(F)(F)F", "product": "[NH2] + [CH2]C(=O)NCC(F)(F)F", "bond_dissociation_enthalpy_kj_per_mol": 355}
{"substituent": "bromo", "molecule": "NC(Br)C(=O)NCC(F)(F)F", "product": "[NH2] + O=C([CH]Br)NCC(F)(F)F", "bond_dissociation_enthalpy_kj_per_mol": 355}
{"substituent": "aminomethyl", "molecule": "NCC(N)C(=O)NCC(F)(F)F", "product": "NC[CH]C(=O)NCC(F)(F)F + [NH2]", "bond_dissociation_enthalpy_kj_per_mol": 356}
{"substituent": "hydroxymethyl", "molecule": "NC(CO)C(=O)NCC(F)(F)F", "product": "[NH2] + O=C([CH]CO)NCC(F)(F)F", "bond_dissociation_enthalpy_kj_per_mol": 358}
{"substituent": "trifluoromethyl", "molecule": "NC(C(=O)NCC(F)(F)F)C(F)(F)F", "product": "[NH2] + O=C([CH]C(F)(F)F)NCC(F)(F)F", "bond_dissociation_enthalpy_kj_per_mol": 364}
{"substituent": "fluoro", "molecule": "NC(F)C(=O)NCC(F)(F)F", "product": "[NH2] + O=C([CH]F)NCC(F)(F)F", "bond_dissociation_enthalpy_kj_per_mol": 370}

{"substituent": "bromo", "molecule": "NCN1CC(Br)CC1=O", "product": "NCN1CC(Br)[CH]C1=O + [H]", "bond_dissociation_enthalpy_kj_per_mol": 393}
{"substituent": "methylsulfonyl", "molecule": "CS(=O)(=O)C1CC(=O)N(CN)C1", "product": "CS(=O)(=O)C1[CH]C(=O)N(CN)C1 + [H]", "bond_dissociation_enthalpy_kj_per_mol": 395}
{"substituent": "mercapto", "molecule": "NCN1CC(S)CC1=O", "product": "NCN1CC(S)[CH]C1=O + [H]", "bond_dissociation_enthalpy_kj_per_mol": 396}
{"substituent": "H", "molecule": "NCN1CCCC1=O", "product": "NCN1CC[CH]C1=O + [H]", "bond_dissociation_enthalpy_kj_per_mol": 397}
{"substituent": "acetyl", "molecule": "CC(=O)C1CC(=O)N(CN)C1", "product": "CC(=O)C1[CH]C(=O)N(CN)C1 + [H]", "bond_dissociation_enthalpy_kj_per_mol": 398}
{"substituent": "methylthio", "molecule": "CSC1CC(=O)N(CN)C1", "product": "CSC1[CH]C(=O)N(CN)C1 + [H]", "bond_dissociation_enthalpy_kj_per_mol": 399}
{"substituent": "cyclopropyl", "molecule": "NCN1CC(C2CC2)CC1=O", "product": "NCN1CC(C2CC2)[CH]C1=O + [H]", "bond_dissociation_enthalpy_kj_per_mol": 399}
{"substituent": "methyl", "molecule": "CC1CC(=O)N(CN)C1", "product": "CC1[CH]C(=O)N(CN)C1 + [H]", "bond_dissociation_enthalpy_kj_per_mol": 399}
{"substituent": "isopropyl", "molecule": "CC(C)C1CC(=O)N(CN)C1", "product": "CC(C)C1[CH]C(=O)N(CN)C1 + [H]", "bond_dissociation_enthalpy_kj_per_mol": 399}
{"substituent": "aminomethyl", "molecule": "NCC1CC(=O)N(CN)C1", "product": "NCC1[CH]C(=O)N(CN)C1 + [H]", "bond_dissociation_enthalpy_kj_per_mol": 399}
{"substituent": "phenyl", "molecule": "NCN1CC(c2ccccc2)CC1=O", "product": "NCN1CC(c2ccccc2)[CH]C1=O + [H]", "bond_dissociation_enthalpy_kj_per_mol": 400}
{"substituent": "benzyl", "molecule": "NCN1CC(Cc2ccccc2)CC1=O", "product": "NCN1CC(Cc2ccccc2)[CH]C1=O + [H]", "bond_dissociation_enthalpy_kj_per_mol": 400}
{"substituent": "vinyl", "molecule": "C=CC1CC(=O)N(CN)C1", "product": "C=CC1[CH]C(=O)N(CN)C1 + [H]", "bond_dissociation_enthalpy_kj_per_mol": 400}
{"substituent": "carbamoyl", "molecule": "NCN1CC(C(N)=O)CC1=O", "product": "NCN1CC(C(N)=O)[CH]C1=O + [H]", "bond_dissociation_enthalpy_kj_per_mol": 400}
{"substituent": "amino", "molecule": "NCN1CC(N)CC1=O", "product": "NCN1CC(N)[CH]C1=O + [H]", "bond_dissociation_enthalpy_kj_per_mol": 400}
{"substituent": "methoxycarbonyl", "molecule": "COC(=O)C1CC(=O)N(CN)C1", "product": "COC(=O)C1[CH]C(=O)N(CN)C1 + [H]", "bond_dissociation_enthalpy_kj_per_mol": 400}
{"substituent": "hydroxymethyl", "molecule": "NCN1CC(CO)CC1=O", "product": "NCN1CC(CO)[CH]C1=O + [H]", "bond_dissociation_enthalpy_kj_per_mol": 400}
{"substituent": "carboxy", "molecule": "NCN1CC(C(=O)O)CC1=O", "product": "NCN1CC(C(=O)O)[CH]C1=O + [H]", "bond_dissociation_enthalpy_kj_per_mol": 403}
{"substituent": "methoxy", "molecule": "COC1CC(=O)N(CN)C1", "product": "COC1[CH]C(=O)N(CN)C1 + [H]", "bond_dissociation_enthalpy_kj_per_mol": 404}
{"substituent": "hydroxy", "molecule": "NCN1CC(O)CC1=O", "product": "NCN1CC(O)[CH]C1=O + [H]", "bond_dissociation_enthalpy_kj_per_mol": 407}

{"substituent": "amino", "molecule": "N#Cc1ccc(CCC(N)Br)cc1", "product": "N#Cc1ccc([CH]CC(N)Br)cc1 + [H]", "bond_dissociation_enthalpy_kj_per_mol": 365}
{"substituent": "carbamoyl", "molecule": "N#Cc1ccc(CCC(Br)C(N)=O)cc1", "product": "N#Cc1ccc([CH]CC(Br)C(N)=O)cc1 + [H]", "bond_dissociation_enthalpy_kj_per_mol": 366}
{"substituent": "formyl", "molecule": "N#Cc1ccc(CCC(Br)C=O)cc1", "product": "N#Cc1ccc([CH]CC(Br)C=O)cc1 + [H]", "bond_dissociation_enthalpy_kj_per_mol": 369}
{"substituent": "dimethylamino", "molecule": "CN(C)C(Br)CCc1ccc(C#N)cc1", "product": "CN(C)C(Br)C[CH]c1ccc(C#N)cc1 + [H]", "bond_dissociation_enthalpy_kj_per_mol": 370}
{"substituent": "cyclobutyl", "molecule": "N#Cc1ccc(CCC(Br)C2CCC2)cc1", "product": "N#Cc1ccc([CH]CC(Br)C2CCC2)cc1 + [H]", "bond_dissociation_enthalpy_kj_per_mol": 372}
{"substituent": "H", "molecule": "N#Cc1ccc(CCCBr)cc1", "product": "N#Cc1ccc([CH]CCBr)cc1 + [H]", "bond_dissociation_enthalpy_kj_per_mol": 372}
{"substituent": "trifluoromethyl", "molecule": "N#Cc1ccc(CCC(Br)C(F)(F)F)cc1", "product": "N#Cc1ccc([CH]CC(Br)C(F)(F)F)cc1 + [H]", "bond_dissociation_enthalpy_kj_per_mol": 375}
{"substituent": "dimethylphosphino", "molecule": "CP(C)C(Br)CCc1ccc(C#N)cc1", "product": "CP(C)C(Br)C[CH]c1ccc(C#N)cc1 + [H]", "bond_dissociation_enthalpy_kj_per_mol": 377}